## Torsional energies (computed, isolated molecules, the rest relaxed at each angle, atoms numbered as in the SMILES, hydrogens last, from a machine-learned potential, ±0.004 eV)

### C[S@@](=O)c1cccnc1

C1-S2-C4-C5 angle (degrees)	torsional energy (eV)
-150	0.093
-120	0.009
-90	0.012
-60	0.076
-30	0.162
0	0.187
30	0.144
60	0.060
90	0.047
120	0.090
150	0.157
180	0.163

### C1CC([C@@H]2CCN=N2)C1

C2-C3-C4-C5 angle (degrees)	torsional energy (eV)
-150	0.148
-120	0.183
-90	0.036
-60	0.020
-30	0.162
0	0.205
30	0.072
60	0.059
90	0.210
120	0.267
150	0.056
180	0.009

### Nc1ccc(CF)cc1

C4-C5-C6-F7 angle (degrees)	torsional energy (eV)
-150	0.033
-120	0.013
-90	0.000
-60	0.013
-30	0.034
0	0.045
30	0.034
60	0.013
90	0.000
120	0.013
150	0.033
180	0.045

### C[C@@H](N)c1ccc(F)cc1

C1-C2-C4-C5 angle (degrees)	torsional energy (eV)
-150	0.146
-120	0.050
-90	0.002
-60	0.016
-30	0.075
0	0.116
30	0.151
60	0.051
90	0.001
120	0.015
150	0.071
180	0.118

### Nc1ccc(-c2cc(=O)cco2)cc1

C4-C5-C6-C7 angle (degrees)	torsional energy (eV)
-150	0.004
-120	0.085
-90	0.164
-60	0.088
-30	0.005
0	0.004
30	0.005
60	0.088
90	0.164
120	0.085
150	0.004
180	0.004